**Calculated acidities (gas phase, 298.15 K, from a machine-learned potential, ±0.02 eV)**

CP(C)C(O)(O)Cc1ccccc1:

| ion formed | atom | deprotonation enthalpy (eV) |
| --- | --- | --- |
| CP(C)C([O-])(O)Cc1ccccc1 | O | 15.136 |

CP(C)CC(O)(O)CC(=O)O:

| ion formed | atom | deprotonation enthalpy (eV) |
| --- | --- | --- |
| CP(C)CC(O)(O)CC(=O)[O-] | O | 14.311 |
| CP(C)CC(O)(O)[CH-]C(=O)O | C | 15.364 |

CP(C)CC(O)O:

| ion formed | atom | deprotonation enthalpy (eV) |
| --- | --- | --- |
| CP(C)CC([O-])O | O | 15.607 |

CS(=O)(=O)C(O)(O)Cc1ccc(Cl)cc1:

| ion formed | atom | deprotonation enthalpy (eV) |
| --- | --- | --- |
| CS(=O)(=O)C([O-])(O)Cc1ccc(Cl)cc1 | O | 14.313 |
| [CH2-]S(=O)(=O)C(O)(O)Cc1ccc(Cl)cc1 | C | 15.108 |

CS(=O)(=O)C(O)(O)Cc1ccc([N+](=O)[O-])cc1:

| ion formed | atom | deprotonation enthalpy (eV) |
| --- | --- | --- |
| CS(=O)(=O)C([O-])(O)Cc1ccc([N+](=O)[O-])cc1 | O | 14.106 |
| [CH2-]S(=O)(=O)C(O)(O)Cc1ccc([N+](=O)[O-])cc1 | C | 14.907 |

CS(=O)(=O)CC(O)(O)c1ccccc1:

| ion formed | atom | deprotonation enthalpy (eV) |
| --- | --- | --- |
| CS(=O)(=O)CC([O-])(O)c1ccccc1 | O | 14.977 |
| [CH2-]S(=O)(=O)CC(O)(O)c1ccccc1 | C | 15.259 |
| CS(=O)(=O)[CH-]C(O)(O)c1ccccc1 | C | 15.408 |

CS(=O)C(O)(O)CC(F)F:

| ion formed | atom | deprotonation enthalpy (eV) |
| --- | --- | --- |
| [CH2-]S(=O)C(O)(O)CC(F)F | C | 15.564 |

CS(=O)CC(O)(O)C1CO1:

| ion formed | atom | deprotonation enthalpy (eV) |
| --- | --- | --- |
| CS(=O)CC([O-])(O)C1CO1 | O | 15.090 |
| [CH2-]S(=O)CC(O)(O)C1CO1 | C | 15.637 |
| CS(=O)[CH-]C(O)(O)C1CO1 | C | 15.839 |